**Computed bond dissociation enthalpies (gas phase, 298.15 K, ±0.02 eV)**

**C=CCNC(=O)NC**

{"bond": "C-C", "radicals_formed": "vinyl radical ([CH]=C) + [CH2]NC(=O)NC", "bond_dissociation_enthalpy_ev": 4.071}
{"bond": "C-N", "radicals_formed": "allyl radical ([CH2]C=C) + CNC([NH])=O", "bond_dissociation_enthalpy_ev": 3.269}
{"bond": "C-N", "radicals_formed": "C=CC[NH] + CN[C]=O", "bond_dissociation_enthalpy_ev": 4.080}
{"bond": "C-N", "radicals_formed": "C=CCN[C]=O + C[NH]", "bond_dissociation_enthalpy_ev": 4.063}
{"bond": "C-N", "radicals_formed": "C=CCNC([NH])=O + methyl radical ([CH3])", "bond_dissociation_enthalpy_ev": 3.872}
{"bond": "C-H", "radicals_formed": "[CH]=CCNC(=O)NC + hydrogen atom ([H])", "bond_dissociation_enthalpy_ev": 4.830}
{"bond": "C-H", "radicals_formed": "C=[C]CNC(=O)NC + hydrogen atom ([H])", "bond_dissociation_enthalpy_ev": 4.724}
{"bond": "C-H", "radicals_formed": "C=C[CH]NC(=O)NC + hydrogen atom ([H])", "bond_dissociation_enthalpy_ev": 3.468}
{"bond": "N-H", "radicals_formed": "C=CC[N]C(=O)NC + hydrogen atom ([H])", "bond_dissociation_enthalpy_ev": 4.410}
{"bond": "N-H", "radicals_formed": "C=CCNC(=O)[N]C + hydrogen atom ([H])", "bond_dissociation_enthalpy_ev": 4.393}
{"bond": "C-H", "radicals_formed": "[CH2]NC(=O)NCC=C + hydrogen atom ([H])", "bond_dissociation_enthalpy_ev": 4.096}

**C=CCNC(=O)NCC(=O)O**

{"bond": "C-C", "radicals_formed": "vinyl radical ([CH]=C) + [CH2]NC(=O)NCC(=O)O", "bond_dissociation_enthalpy_ev": 4.071}
{"bond": "C-N", "radicals_formed": "allyl radical ([CH2]C=C) + [NH]C(=O)NCC(=O)O", "bond_dissociation_enthalpy_ev": 3.310}
{"bond": "C-N", "radicals_formed": "C=CC[NH] + O=[C]NCC(=O)O", "bond_dissociation_enthalpy_ev": 4.120}
{"bond": "C-N", "radicals_formed": "C=CCN[C]=O + [NH]CC(=O)O", "bond_dissociation_enthalpy_ev": 4.085}
{"bond": "C-N", "radicals_formed": "C=CCNC([NH])=O + [CH2]C(=O)O", "bond_dissociation_enthalpy_ev": 3.757}
{"bond": "C-C", "radicals_formed": "[CH2]NC(=O)NCC=C + O=[C]O", "bond_dissociation_enthalpy_ev": 3.770}
{"bond": "C-O", "radicals_formed": "C=CCNC(=O)NC[C]=O + hydroxyl radical ([OH])", "bond_dissociation_enthalpy_ev": 4.755}
{"bond": "C-H", "radicals_formed": "[CH]=CCNC(=O)NCC(=O)O + hydrogen atom ([H])", "bond_dissociation_enthalpy_ev": 4.820}
{"bond": "C-H", "radicals_formed": "C=[C]CNC(=O)NCC(=O)O + hydrogen atom ([H])", "bond_dissociation_enthalpy_ev": 4.765}
{"bond": "C-H", "radicals_formed": "C=C[CH]NC(=O)NCC(=O)O + hydrogen atom ([H])", "bond_dissociation_enthalpy_ev": 3.423}
{"bond": "N-H", "radicals_formed": "C=CC[N]C(=O)NCC(=O)O + hydrogen atom ([H])", "bond_dissociation_enthalpy_ev": 4.445}
{"bond": "N-H", "radicals_formed": "C=CCNC(=O)[N]CC(=O)O + hydrogen atom ([H])", "bond_dissociation_enthalpy_ev": 4.458}
{"bond": "C-H", "radicals_formed": "C=CCNC(=O)N[CH]C(=O)O + hydrogen atom ([H])", "bond_dissociation_enthalpy_ev": 3.583}
{"bond": "O-H", "radicals_formed": "C=CCNC(=O)NCC([O])=O + hydrogen atom ([H])", "bond_dissociation_enthalpy_ev": 4.802}

**C=CCNC(=O)NCC(=O)OC**

{"bond": "C-C", "radicals_formed": "vinyl radical ([CH]=C) + [CH2]NC(=O)NCC(=O)OC", "bond_dissociation_enthalpy_ev": 4.063}
{"bond": "C-N", "radicals_formed": "allyl radical ([CH2]C=C) + COC(=O)CNC([NH])=O", "bond_dissociation_enthalpy_ev": 3.297}
{"bond": "C-N", "radicals_formed": "C=CC[NH] + COC(=O)CN[C]=O", "bond_dissociation_enthalpy_ev": 4.104}
{"bond": "C-N", "radicals_formed": "C=CCN[C]=O + COC(=O)C[NH]", "bond_dissociation_enthalpy_ev": 4.080}
{"bond": "C-N", "radicals_formed": "C=CCNC([NH])=O + [CH2]C(=O)OC", "bond_dissociation_enthalpy_ev": 3.763}
{"bond": "C-C", "radicals_formed": "[CH2]NC(=O)NCC=C + CO[C]=O", "bond_dissociation_enthalpy_ev": 3.813}
{"bond": "C-O", "radicals_formed": "C=CCNC(=O)NC[C]=O + methoxy radical (C[O])", "bond_dissociation_enthalpy_ev": 4.368}
{"bond": "C-O", "radicals_formed": "C=CCNC(=O)NCC([O])=O + methyl radical ([CH3])", "bond_dissociation_enthalpy_ev": 3.855}
{"bond": "C-H", "radicals_formed": "[CH]=CCNC(=O)NCC(=O)OC + hydrogen atom ([H])", "bond_dissociation_enthalpy_ev": 4.832}
{"bond": "C-H", "radicals_formed": "C=[C]CNC(=O)NCC(=O)OC + hydrogen atom ([H])", "bond_dissociation_enthalpy_ev": 4.735}
{"bond": "C-H", "radicals_formed": "C=C[CH]NC(=O)NCC(=O)OC + hydrogen atom ([H])", "bond_dissociation_enthalpy_ev": 3.412}
{"bond": "N-H", "radicals_formed": "C=CC[N]C(=O)NCC(=O)OC + hydrogen atom ([H])", "bond_dissociation_enthalpy_ev": 4.435}
{"bond": "N-H", "radicals_formed": "C=CCNC(=O)[N]CC(=O)OC + hydrogen atom ([H])", "bond_dissociation_enthalpy_ev": 4.517}
{"bond": "C-H", "radicals_formed": "C=CCNC(=O)N[CH]C(=O)OC + hydrogen atom ([H])", "bond_dissociation_enthalpy_ev": 3.598}
{"bond": "C-H", "radicals_formed": "[CH2]OC(=O)CNC(=O)NCC=C + hydrogen atom ([H])", "bond_dissociation_enthalpy_ev": 4.326}

**C=CCNC(=O)NCC(F)(F)F**

{"bond": "C-C", "radicals_formed": "vinyl radical ([CH]=C) + [CH2]NC(=O)NCC(F)(F)F", "bond_dissociation_enthalpy_ev": 4.098}
{"bond": "C-N", "radicals_formed": "allyl radical ([CH2]C=C) + [NH]C(=O)NCC(F)(F)F", "bond_dissociation_enthalpy_ev": 3.340}
{"bond": "C-N", "radicals_formed": "C=CC[NH] + O=[C]NCC(F)(F)F", "bond_dissociation_enthalpy_ev": 4.160}
{"bond": "C-N", "radicals_formed": "C=CCN[C]=O + [NH]CC(F)(F)F", "bond_dissociation_enthalpy_ev": 4.120}
{"bond": "C-N", "radicals_formed": "C=CCNC([NH])=O + [CH2]C(F)(F)F", "bond_dissociation_enthalpy_ev": 3.992}
{"bond": "C-C", "radicals_formed": "[CH2]NC(=O)NCC=C + F[C](F)F", "bond_dissociation_enthalpy_ev": 4.075}
{"bond": "C-F", "radicals_formed": "C=CCNC(=O)NC[C](F)F + fluorine atom ([F])", "bond_dissociation_enthalpy_ev": 5.556}
{"bond": "C-H", "radicals_formed": "[CH]=CCNC(=O)NCC(F)(F)F + hydrogen atom ([H])", "bond_dissociation_enthalpy_ev": 4.815}
{"bond": "C-H", "radicals_formed": "C=[C]CNC(=O)NCC(F)(F)F + hydrogen atom ([H])", "bond_dissociation_enthalpy_ev": 4.736}
{"bond": "C-H", "radicals_formed": "C=C[CH]NC(=O)NCC(F)(F)F + hydrogen atom ([H])", "bond_dissociation_enthalpy_ev": 3.455}
{"bond": "N-H", "radicals_formed": "C=CC[N]C(=O)NCC(F)(F)F + hydrogen atom ([H])", "bond_dissociation_enthalpy_ev": 4.478}
{"bond": "N-H", "radicals_formed": "C=CCNC(=O)[N]CC(F)(F)F + hydrogen atom ([H])", "bond_dissociation_enthalpy_ev": 4.458}
{"bond": "C-H", "radicals_formed": "C=CCNC(=O)N[CH]C(F)(F)F + hydrogen atom ([H])", "bond_dissociation_enthalpy_ev": 4.095}

**C=CCNC(=O)NCC(N)=O**

{"bond": "C-C", "radicals_formed": "vinyl radical ([CH]=C) + [CH2]NC(=O)NCC(N)=O", "bond_dissociation_enthalpy_ev": 4.096}
{"bond": "C-N", "radicals_formed": "allyl radical ([CH2]C=C) + [NH]C(=O)NCC(N)=O", "bond_dissociation_enthalpy_ev": 3.333}
{"bond": "C-N", "radicals_formed": "C=CC[NH] + NC(=O)CN[C]=O", "bond_dissociation_enthalpy_ev": 4.170}
{"bond": "C-N", "radicals_formed": "C=CCN[C]=O + [NH]CC(N)=O", "bond_dissociation_enthalpy_ev": 4.084}
{"bond": "C-N", "radicals_formed": "C=CCNC([NH])=O + [CH2]C(N)=O", "bond_dissociation_enthalpy_ev": 3.887}
{"bond": "C-C", "radicals_formed": "[CH2]NC(=O)NCC=C + N[C]=O", "bond_dissociation_enthalpy_ev": 3.641}
{"bond": "C-N", "radicals_formed": "C=CCNC(=O)NC[C]=O + amino radical ([NH2])", "bond_dissociation_enthalpy_ev": 4.399}
{"bond": "C-H", "radicals_formed": "[CH]=CCNC(=O)NCC(N)=O + hydrogen atom ([H])", "bond_dissociation_enthalpy_ev": 4.824}
{"bond": "C-H", "radicals_formed": "C=[C]CNC(=O)NCC(N)=O + hydrogen atom ([H])", "bond_dissociation_enthalpy_ev": 4.743}
{"bond": "C-H", "radicals_formed": "C=C[CH]NC(=O)NCC(N)=O + hydrogen atom ([H])", "bond_dissociation_enthalpy_ev": 3.485}
{"bond": "N-H", "radicals_formed": "C=CC[N]C(=O)NCC(N)=O + hydrogen atom ([H])", "bond_dissociation_enthalpy_ev": 4.481}
{"bond": "N-H", "radicals_formed": "C=CCNC(=O)[N]CC(N)=O + hydrogen atom ([H])", "bond_dissociation_enthalpy_ev": 4.460}
{"bond": "C-H", "radicals_formed": "C=CCNC(=O)N[CH]C(N)=O + hydrogen atom ([H])", "bond_dissociation_enthalpy_ev": 3.676}
{"bond": "N-H", "radicals_formed": "C=CCNC(=O)NCC([NH])=O + hydrogen atom ([H])", "bond_dissociation_enthalpy_ev": 4.962}

**C=CCNC(=O)NCCC**

{"bond": "C-C", "radicals_formed": "vinyl radical ([CH]=C) + [CH2]NC(=O)NCCC", "bond_dissociation_enthalpy_ev": 4.072}
{"bond": "C-N", "radicals_formed": "allyl radical ([CH2]C=C) + CCCNC([NH])=O", "bond_dissociation_enthalpy_ev": 3.269}
{"bond": "C-N", "radicals_formed": "C=CC[NH] + CCCN[C]=O", "bond_dissociation_enthalpy_ev": 4.076}
{"bond": "C-N", "radicals_formed": "C=CCN[C]=O + CCC[NH]", "bond_dissociation_enthalpy_ev": 4.071}
{"bond": "C-N", "radicals_formed": "C=CCNC([NH])=O + [CH2]CC", "bond_dissociation_enthalpy_ev": 3.937}
{"bond": "C-C", "radicals_formed": "[CH2]NC(=O)NCC=C + ethyl radical ([CH2]C)", "bond_dissociation_enthalpy_ev": 3.625}
{"bond": "C-C", "radicals_formed": "[CH2]CNC(=O)NCC=C + methyl radical ([CH3])", "bond_dissociation_enthalpy_ev": 3.921}
{"bond": "C-H", "radicals_formed": "[CH]=CCNC(=O)NCCC + hydrogen atom ([H])", "bond_dissociation_enthalpy_ev": 4.842}
{"bond": "C-H", "radicals_formed": "C=[C]CNC(=O)NCCC + hydrogen atom ([H])", "bond_dissociation_enthalpy_ev": 4.735}
{"bond": "C-H", "radicals_formed": "C=C[CH]NC(=O)NCCC + hydrogen atom ([H])", "bond_dissociation_enthalpy_ev": 3.426}
{"bond": "N-H", "radicals_formed": "C=CC[N]C(=O)NCCC + hydrogen atom ([H])", "bond_dissociation_enthalpy_ev": 4.407}
{"bond": "N-H", "radicals_formed": "C=CCNC(=O)[N]CCC + hydrogen atom ([H])", "bond_dissociation_enthalpy_ev": 4.421}
{"bond": "C-H", "radicals_formed": "C=CCNC(=O)N[CH]CC + hydrogen atom ([H])", "bond_dissociation_enthalpy_ev": 4.060}
{"bond": "C-H", "radicals_formed": "C=CCNC(=O)NC[CH]C + hydrogen atom ([H])", "bond_dissociation_enthalpy_ev": 4.312}
{"bond": "C-H", "radicals_formed": "[CH2]CCNC(=O)NCC=C + hydrogen atom ([H])", "bond_dissociation_enthalpy_ev": 4.387}

**C=CCNC(=O)NCCO**

{"bond": "C-C", "radicals_formed": "vinyl radical ([CH]=C) + [CH2]NC(=O)NCCO", "bond_dissociation_enthalpy_ev": 4.078}
{"bond": "C-N", "radicals_formed": "allyl radical ([CH2]C=C) + [NH]C(=O)NCCO", "bond_dissociation_enthalpy_ev": 3.325}
{"bond": "C-N", "radicals_formed": "C=CC[NH] + O=[C]NCCO", "bond_dissociation_enthalpy_ev": 4.132}
{"bond": "C-N", "radicals_formed": "C=CCN[C]=O + [NH]CCO", "bond_dissociation_enthalpy_ev": 4.092}
{"bond": "C-N", "radicals_formed": "C=CCNC([NH])=O + [CH2]CO", "bond_dissociation_enthalpy_ev": 4.035}
{"bond": "C-C", "radicals_formed": "[CH2]NC(=O)NCC=C + [CH2]O", "bond_dissociation_enthalpy_ev": 3.613}
{"bond": "C-O", "radicals_formed": "[CH2]CNC(=O)NCC=C + hydroxyl radical ([OH])", "bond_dissociation_enthalpy_ev": 4.207}
{"bond": "C-H", "radicals_formed": "[CH]=CCNC(=O)NCCO + hydrogen atom ([H])", "bond_dissociation_enthalpy_ev": 4.825}
{"bond": "C-H", "radicals_formed": "C=[C]CNC(=O)NCCO + hydrogen atom ([H])", "bond_dissociation_enthalpy_ev": 4.754}
{"bond": "C-H", "radicals_formed": "C=C[CH]NC(=O)NCCO + hydrogen atom ([H])", "bond_dissociation_enthalpy_ev": 3.457}
{"bond": "N-H", "radicals_formed": "C=CC[N]C(=O)NCCO + hydrogen atom ([H])", "bond_dissociation_enthalpy_ev": 4.431}
{"bond": "N-H", "radicals_formed": "C=CCNC(=O)[N]CCO + hydrogen atom ([H])", "bond_dissociation_enthalpy_ev": 4.410}
{"bond": "C-H", "radicals_formed": "C=CCNC(=O)N[CH]CO + hydrogen atom ([H])", "bond_dissociation_enthalpy_ev": 4.077}
{"bond": "C-H", "radicals_formed": "C=CCNC(=O)NC[CH]O + hydrogen atom ([H])", "bond_dissociation_enthalpy_ev": 3.997}
{"bond": "O-H", "radicals_formed": "C=CCNC(=O)NCC[O] + hydrogen atom ([H])", "bond_dissociation_enthalpy_ev": 4.573}

**C=CCNC(=O)NCCc1ccccc1**

{"bond": "C-C", "radicals_formed": "vinyl radical ([CH]=C) + [CH2]NC(=O)NCCc1ccccc1", "bond_dissociation_enthalpy_ev": 4.072}
{"bond": "C-N", "radicals_formed": "allyl radical ([CH2]C=C) + [NH]C(=O)NCCc1ccccc1", "bond_dissociation_enthalpy_ev": 3.294}
{"bond": "C-N", "radicals_formed": "C=CC[NH] + O=[C]NCCc1ccccc1", "bond_dissociation_enthalpy_ev": 4.114}
{"bond": "C-N", "radicals_formed": "C=CCN[C]=O + [NH]CCc1ccccc1", "bond_dissociation_enthalpy_ev": 4.143}
{"bond": "C-N", "radicals_formed": "C=CCNC([NH])=O + [CH2]Cc1ccccc1", "bond_dissociation_enthalpy_ev": 4.027}
{"bond": "C-C", "radicals_formed": "[CH2]NC(=O)NCC=C + benzyl radical ([CH2]c1ccccc1)", "bond_dissociation_enthalpy_ev": 3.198}
{"bond": "C-C", "radicals_formed": "[CH2]CNC(=O)NCC=C + phenyl radical ([c]1ccccc1)", "bond_dissociation_enthalpy_ev": 4.558}
{"bond": "C-H", "radicals_formed": "[CH]=CCNC(=O)NCCc1ccccc1 + hydrogen atom ([H])", "bond_dissociation_enthalpy_ev": 4.833}
{"bond": "C-H", "radicals_formed": "C=[C]CNC(=O)NCCc1ccccc1 + hydrogen atom ([H])", "bond_dissociation_enthalpy_ev": 4.714}
{"bond": "C-H", "radicals_formed": "C=C[CH]NC(=O)NCCc1ccccc1 + hydrogen atom ([H])", "bond_dissociation_enthalpy_ev": 3.478}
{"bond": "N-H", "radicals_formed": "C=CC[N]C(=O)NCCc1ccccc1 + hydrogen atom ([H])", "bond_dissociation_enthalpy_ev": 4.437}
{"bond": "N-H", "radicals_formed": "C=CCNC(=O)[N]CCc1ccccc1 + hydrogen atom ([H])", "bond_dissociation_enthalpy_ev": 4.478}
{"bond": "C-H", "radicals_formed": "C=CCNC(=O)N[CH]Cc1ccccc1 + hydrogen atom ([H])", "bond_dissociation_enthalpy_ev": 4.102}
{"bond": "C-H", "radicals_formed": "C=CCNC(=O)NC[CH]c1ccccc1 + hydrogen atom ([H])", "bond_dissociation_enthalpy_ev": 3.973}
{"bond": "C-H", "radicals_formed": "C=CCNC(=O)NCCc1[c]cccc1 + hydrogen atom ([H])", "bond_dissociation_enthalpy_ev": 4.867}
{"bond": "C-H", "radicals_formed": "C=CCNC(=O)NCCc1c[c]ccc1 + hydrogen atom ([H])", "bond_dissociation_enthalpy_ev": 4.876}
{"bond": "C-H", "radicals_formed": "C=CCNC(=O)NCCc1cc[c]cc1 + hydrogen atom ([H])", "bond_dissociation_enthalpy_ev": 4.894}